**Computed isomers (gas phase, 298.15 K)**

C16H13NS (±0.03 eV):

| isomer | relative enthalpy (eV) |
| --- | --- |
| Cc1ccc(-c2ccc(-c3ccncc3)s2)cc1 | 0.186 |
| Cc1ccc(C(=S)Cc2ccc(C#N)cc2)cc1 | 0.686 |
| c1ccc([C@H](c2ccncc2)c2cccs2)cc1 | 0.563 |
| Nc1ccc(-c2ccc(-c3cccs3)cc2)cc1 | 0.000 |
| CS/C=C\c1cccc(-c2ccc(C#N)cc2)c1 | 0.786 |

C3H6F3NO3 (±0.02 eV):

| isomer | relative enthalpy (eV) |
| --- | --- |
| NCC(O)(O)OC(F)(F)F | 0.000 |
| NC(O)(O)COC(F)(F)F | 0.141 |

C9H13NO2 (±0.01 eV):

| isomer | relative enthalpy (eV) |
| --- | --- |
| C/N=C(/CCOC)c1ccco1 | 0.030 |
| C/N=C(\CCOC)c1ccco1 | 0.000 |

C12H14O2 (±0.01 eV):

| isomer | relative enthalpy (eV) |
| --- | --- |
| OCC/C=C/C=C\C=C/c1ccco1 | 0.138 |
| OCC/C=C/C=C/C=C\c1ccco1 | 0.121 |
| OCC/C=C/C=C\C=C\c1ccco1 | 0.061 |
| OCC/C=C/C=C/C=C/c1ccco1 | 0.000 |

C7H6F3N3O2 (±0.03 eV):

| isomer | relative enthalpy (eV) |
| --- | --- |
| O=C(O)NNc1ccncc1C(F)(F)F | 0.854 |
| NC(=O)c1nc(CO)cc(C(F)(F)F)n1 | 0.386 |
| N#CCc1c(OC(F)(F)F)coc1NN | 2.904 |
| CC(=O)Nc1nccc(OC(F)(F)F)n1 | 0.000 |
| O=C(NOC(F)(F)F)Nc1ccncc1 | 1.707 |

C10H23N3S (±0.01 eV):

| isomer | relative enthalpy (eV) |
| --- | --- |
| C[C@H](CNN)CN(C)[C@H]1CCCCS1 | 0.000 |
| C[C@H](CNN)CN(C)[C@@H]1CCCCS1 | 0.053 |

C17H25NOS2 (±0.013 eV):

| isomer | relative enthalpy (eV) |
| --- | --- |
| CC[C@H]1SCC[C@H]2[C@@H]([C@@H](C)c3ccccc3)SCN[C@@]12O | 0.000 |
| CC[C@H]1SCC[C@H]2[C@H]([C@@H](C)c3ccccc3)SCN[C@]12O | 0.213 |
| CC[C@H]1SCC[C@H]2[C@H]([C@@H](C)c3ccccc3)SCN[C@@]12O | 0.217 |
| CC[C@H]1SCC[C@H]2[C@@H]([C@H](C)c3ccccc3)SCN[C@]12O | 0.325 |

C21H25NO (±0.014 eV):

| isomer | relative enthalpy (eV) |
| --- | --- |
| C=C[C@H]1C[C@H]2NCCC[C@H]2C[C@H]1Oc1ccc2ccccc2c1 | 0.196 |
| C=C[C@H]1C[C@H]2NCCC[C@H]2C[C@@H]1Oc1ccc2ccccc2c1 | 0.183 |
| C=C[C@H]1C[C@H]2NCCC[C@@H]2C[C@@H]1Oc1ccc2ccccc2c1 | 0.046 |
| C=C[C@H]1C[C@H]2NCCC[C@@H]2C[C@H]1Oc1ccc2ccccc2c1 | 0.000 |